Enthalpies of homolysis of N#Cc1cccc(OC(F)(F)F)c1 (computed, gas phase, 298.15 K, from a machine-learned potential, ±2 kJ/mol)

bond: radicals formed; enthalpy of homolysis (kJ/mol)
C-C: [C]#N + FC(F)(F)Oc1c[c]ccc1; 554
C-O: N#Cc1c[c]ccc1 + [O]C(F)(F)F; 457
C-O: N#Cc1cccc([O])c1 + F[C](F)F; 345
C-F: N#Cc1cccc(O[C](F)F)c1 + [F]; 531
C-H: N#Cc1[c]ccc(OC(F)(F)F)c1 + [H]; 484
C-H: N#Cc1c[c]cc(OC(F)(F)F)c1 + [H]; 476
C-H: N#Cc1cc[c]c(OC(F)(F)F)c1 + [H]; 479
C-H: N#Cc1[c]c(OC(F)(F)F)ccc1 + [H]; 485